## Calculated electron affinities of radicals (gas phase, 298.15 K, ±1.8 kJ/mol)

radical         anion            electron affinity (kJ/mol)
[NH]c1cc(O)no1  [NH-]c1cc(O)no1  211.4
Nc1cc([O])no1   Nc1cc([O-])no1   238.7